# Isomers (computed, gas phase, 298.15 K)

## C6H8N2O3 (±0.009 eV)

| isomer | relative enthalpy (eV) |
| --- | --- |
| NC(=O)/C=C/[C@@H]1C[C@@H]1[N+](=O)[O-] | 0.047 |
| NC(=O)/C=C\[C@@H]1C[C@@H]1[N+](=O)[O-] | 0.025 |
| NC(=O)/C=C\[C@@H]1C[C@H]1[N+](=O)[O-] | 0.012 |
| NC(=O)/C=C/[C@@H]1C[C@H]1[N+](=O)[O-] | 0.000 |

## C13H14ClN5O (±0.013 eV)

| isomer | relative enthalpy (eV) |
| --- | --- |
| C=C[C@@]1(N)N[C@@H](Cl)C[C@@H]1/N=N/c1cc2cnccc2o1 | 0.005 |
| C=C[C@@]1(N)N[C@H](Cl)C[C@@H]1/N=N/c1cc2cnccc2o1 | 0.000 |

## C15H26BClFNO5 (±0.015 eV)

| isomer | relative enthalpy (eV) |
| --- | --- |
| NCOB(O)[C@@H]1OCO[C@@]2(Cl)[C@H]1[C@@H](C[C@H]1CCCCO1)CC[C@@H]2F | 0.305 |
| NCOB(O)[C@@H]1OCO[C@@]2(Cl)[C@@H]1[C@H](C[C@H]1CCCCO1)CC[C@@H]2F | 0.040 |
| NCOB(O)[C@@H]1OCO[C@@]2(Cl)[C@@H]1[C@@H](C[C@H]1CCCCO1)CC[C@H]2F | 0.037 |
| NCOB(O)[C@@H]1OCO[C@@]2(Cl)[C@@H]1[C@@H](C[C@@H]1CCCCO1)CC[C@H]2F | 0.000 |

## C11H17NO3SSi (±0.012 eV)

| isomer | relative enthalpy (eV) |
| --- | --- |
| C[Si](C)(C)c1ccc(S(C)(=O)=O)cc1/C=N\O | 0.096 |
| C[Si](C)(C)c1ccc(S(C)(=O)=O)cc1/C=N/O | 0.000 |

## C9H10FNO3S (±0.03 eV)

| isomer | relative enthalpy (eV) |
| --- | --- |
| C[S@@](=O)C[C@@H](F)c1ccc([N+](=O)[O-])cc1 | 4.386 |
| COc1nc([C@@H](F)OC)oc1C#CSC | 4.094 |
| CS(=O)(=O)c1cccc(NC(=O)CF)c1 | 1.001 |
| CS(=O)(=O)CNC(=O)c1cccc(F)c1 | 0.873 |
| CC(=O)NCc1c(CF)csc1C(=O)O | 0.000 |

## C8H13NOS (±0.009 eV)

| isomer | relative enthalpy (eV) |
| --- | --- |
| NC(=O)[C@@]12CCC[C@H]1CCS2 | 0.431 |
| NC(=O)[C@@]12CCC[C@@H]1CCS2 | 0.000 |

## C10H14FN3O2S2 (±0.03 eV)

| isomer | relative enthalpy (eV) |
| --- | --- |
| Fc1nc(OCC[C@@H]2CS[C@@H]3NCSC[C@@H]23)no1 | 1.388 |
| NS(=O)(=O)[C@@H](Sc1ccccn1)[C@@H]1C[C@@H](F)CN1 | 0.000 |

## C4H6BNO6 (±0.01 eV)

| isomer | relative enthalpy (eV) |
| --- | --- |
| O=C(/C=C/B(O)O)OC[N+](=O)[O-] | 0.094 |
| O=C(/C=C\B(O)O)OC[N+](=O)[O-] | 0.000 |